Calculated positions (Å), displacements from the relaxed shape (Å), forces (eV/Å, ±0.009) and work on the way back, half of force times distance (eV), distorted molecules. Atoms in the order of the SMILES, hydrogens last

Cc1ccc([C@H]2O[C@@H]2C)cc1

{"atoms": ["C", "C", "C", "C", "C", "C", "O", "C", "C", "C", "C", "H", "H", "H", "H", "H", "H", "H", "H", "H", "H", "H", "H"],
 "positions": [[2.0, -3.15, -1.53], [1.4, -1.84, -0.93], [0.12, -1.36, -1.51], [-0.41, -0.25, -0.97], [0.15, 0.5, -0.03], [-0.45, 1.76, 0.63], [-1.41, 2.36, -0.3], [-1.86, 1.72, 0.89], [-2.41, 2.77, 1.97], [1.28, 0.02, 0.5], [1.95, -1.23, 0.16], [2.17, -3.03, -2.48], [1.33, -3.99, -1.31], [2.92, -3.32, -0.92], [-0.3, -1.99, -2.36], [-1.32, 0.17, -1.54], [0.19, 2.41, 1.07], [-2.48, 0.83, 0.68], [-1.73, 3.49, 2.05], [-3.35, 2.99, 1.63], [-2.49, 2.26, 2.94], [1.77, 0.54, 1.34], [2.9, -1.46, 0.55]],
 "displacements": [[0.01, 0.0, -0.05], [0.04, 0.05, 0.03], [-0.05, 0.05, 0.0], [0.01, 0.0, 0.08], [-0.02, 0.03, -0.02], [0.02, 0.05, 0.11], [0.0, 0.0, 0.03], [0.03, -0.04, 0.02], [0.0, 0.07, 0.05], [-0.08, 0.01, -0.04], [0.0, -0.07, 0.09], [-0.02, 0.05, 0.07], [0.01, 0.02, 0.02], [0.0, 0.04, 0.05], [0.0, -0.03, -0.03], [0.01, 0.04, -0.04], [-0.01, 0.03, 0.03], [-0.02, -0.03, -0.02], [0.03, -0.08, 0.05], [0.06, -0.06, -0.02], [-0.02, 0.06, 0.06], [-0.07, -0.03, 0.01], [0.03, 0.04, 0.05]],
 "forces": [[-1.01, 0.45, 6.73], [-1.65, -1.76, -1.55], [2.82, -2.85, -0.06], [-4.88, 0.52, -4.74], [0.81, 2.7, 3.42], [-1.33, -3.93, -4.16], [0.18, 0.38, 0.6], [-1.75, 1.73, 1.53], [-0.02, -5.87, -0.82], [3.95, -1.71, 2.69], [-2.23, 2.91, -1.32], [1.07, 0.33, -5.14], [0.19, 0.27, -0.32], [-0.29, -0.18, -0.79], [0.38, 1.3, 1.31], [1.13, -0.63, 1.21], [1.72, 1.75, 1.45], [0.64, 0.41, 0.44], [2.28, 3.25, 0.08], [-2.09, 1.27, -0.55], [-0.06, -0.02, -0.06], [-0.43, 0.08, -0.5], [0.57, -0.39, 0.52]],
 "work": [[0.17], [0.1], [0.14], [0.21], [0.0], [0.34], [-0.01], [0.05], [0.23], [0.22], [0.16], [0.18], [0.0], [0.02], [0.04], [0.03], [-0.04], [0.02], [0.09], [0.1], [0.0], [-0.01], [-0.01]]}

Sum of the work: 2.03 eV. Energy above the relaxed shape: 2.01 eV

C#CC[C@H](C=O)/C=C/N

{"atoms": ["C", "C", "C", "C", "C", "O", "C", "C", "N", "H", "H", "H", "H", "H", "H", "H", "H", "H"],
 "positions": [[0.34, 3.07, -0.64], [0.43, 1.87, -1.08], [0.49, 0.54, -1.6], [0.66, -0.47, -0.46], [0.92, -1.84, -1.11], [0.91, -2.1, -2.3], [-0.56, -0.61, 0.39], [-0.5, -0.39, 1.68], [-1.56, -0.57, 2.58], [0.27, 4.04, -0.25], [-0.42, 0.32, -2.25], [1.34, 0.51, -2.28], [1.55, -0.24, 0.1], [1.21, -2.65, -0.36], [-1.47, -0.82, -0.12], [0.41, -0.09, 2.18], [-1.53, -0.01, 3.36], [-2.47, -0.59, 2.15]],
 "displacements": [[0.01, 0.04, 0.0], [0.03, -0.05, 0.02], [-0.01, -0.02, 0.03], [0.0, 0.0, 0.05], [-0.03, 0.0, -0.02], [-0.01, 0.01, -0.04], [-0.01, -0.03, 0.02], [0.0, 0.0, -0.02], [0.0, 0.0, 0.0], [0.01, 0.03, 0.0], [-0.03, 0.0, -0.03], [-0.01, 0.02, 0.03], [0.03, -0.03, -0.02], [0.04, -0.03, -0.03], [0.02, 0.02, -0.01], [-0.02, 0.03, 0.01], [0.02, -0.05, -0.02], [0.0, 0.02, 0.0]],
 "forces": [[0.45, -6.27, -2.24], [-0.83, 7.14, 2.49], [-0.78, -0.72, -0.87], [-0.8, -0.95, -2.22], [0.98, -1.03, 0.55], [-0.27, 0.47, 0.75], [0.92, 0.38, -0.78], [-0.72, 0.07, 2.0], [0.29, -1.28, -2.27], [0.0, 0.5, 0.18], [1.13, 0.15, 1.03], [0.14, -0.35, -0.13], [0.39, 0.17, 0.6], [-0.46, 0.71, -0.66], [-0.58, -0.28, -0.23], [0.21, -0.07, -0.13], [0.02, 1.36, 1.85], [-0.09, 0.01, 0.09]],
 "work": [[0.12], [0.17], [0.0], [0.06], [0.02], [0.01], [0.02], [0.02], [0.0], [-0.01], [0.03], [0.01], [0.0], [0.01], [0.01], [0.0], [0.05], [0.0]]}

Sum of the work: 0.52 eV. Energy above the relaxed shape: 0.55 eV